# Computed reaction thermochemistry (gas phase, 298.15 K, from a machine-learned potential, ±0.7 kcal/mol)

| reaction | type | ΔH (kcal/mol) |
| --- | --- | --- |
| CC(=O)NC[SiH2]OC(C)=O + ClCl → CC(=O)NC(Cl)[SiH2]OC(C)=O + Cl | chlorination of a saturated carbon | -29.7 |
| CC(=O)NC[SiH2]OC(C)=O + O → CC(=O)O + CC(=O)O[SiH2]CN | hydrolysis of the C(=O)-N bond | 7.9 |